**Computed reaction enthalpies from bond strengths (isolated molecules, 298.15 K, bond dissociation enthalpies in kJ/mol, machine-learned potential, ±2 kJ/mol)**

CC(C)c1cnco1 + hydrogen peroxide, OO → 2-propanol, CC(C)O + Oc1cnco1
Broken: C-C in CC(C)c1cnco1 469, O-O in hydrogen peroxide, OO 210
Formed: C-O in 2-propanol, CC(C)O 399, C-O in Oc1cnco1 494
ΔH = 679 - 893 = -214 kJ/mol

COC(=O)c1cnco1 + water, O → methanol, CO + O=C(O)c1cnco1
Broken: C-O in COC(=O)c1cnco1 375, O-H in water, O 496
Formed: C-O in methanol, CO 384, O-H in O=C(O)c1cnco1 466
ΔH = 871 - 850 = 21 kJ/mol